## Reaction enthalpies from bond strengths, computed (gas phase, 298.15 K, bond dissociation enthalpies in kJ/mol, from a machine-learned potential, ±2 kJ/mol)

C=CC1CC(F)CCC1=O + hydrogen ([H][H]) → ethylene (C=C) + O=C1CCC(F)CC1
Broken: C-C in C=CC1CC(F)CCC1=O 384.1, H-H in hydrogen ([H][H]) 435.4
Formed: C-H in ethylene (C=C) 462.1, C-H in O=C1CCC(F)CC1 385.4
ΔH = 819.5 - 847.5 = -28.0 kJ/mol